Bonds broken and formed (calculated, isolated molecules, 298.15 K, bond dissociation enthalpies in kcal/mol, from a machine-learned potential, ±0.5 kcal/mol)

CCCN(C)C(=O)CC(=O)O + [H][H] (hydrogen) -> O=CCC(=O)O + CCCNC
Broken: C-N in CCCN(C)C(=O)CC(=O)O 94.6, H-H in [H][H] (hydrogen) 104.1
Formed: C-H in O=CCC(=O)O 90.2, N-H in CCCNC 93.6
ΔH = 198.7 - 183.8 = 14.9 kcal/mol